## Reaction enthalpies from bond strengths, calculated (isolated molecules, 298.15 K, bond dissociation enthalpies in kJ/mol, machine-learned potential, ±2 kJ/mol)

CC#CCC(=O)N=[N+]=[N-] + hydrogen sulfide (S) -> methanethiol (CS) + C#CCC(=O)N=[N+]=[N-]; broken C-C in CC#CCC(=O)N=[N+]=[N-] 530, S-H in hydrogen sulfide (S) 380; formed C-S in methanethiol (CS) 311, C-H in C#CCC(=O)N=[N+]=[N-] 560; ΔH 910 - 871 = 39 kJ/mol

CN(C)c1cccc2cc(C#N)[nH]c12 + hydrogen ([H][H]) -> N#Cc1cc2ccccc2[nH]1 + dimethylamine (CNC); broken C-N in CN(C)c1cccc2cc(C#N)[nH]c12 403, H-H in hydrogen ([H][H]) 435; formed C-H in N#Cc1cc2ccccc2[nH]1 477, N-H in dimethylamine (CNC) 393; ΔH 838 - 870 = -32 kJ/mol